Electron affinities of radicals, calculated (isolated molecules, 298.15 K, from a machine-learned potential, ±0.5 kcal/mol):

| radical | anion | electron affinity (kcal/mol) |
| --- | --- | --- |
| CC(=O)C[N]CCO | CC(=O)C[N-]CCO | 38.9 |
| CC(=O)[CH]NCCO | CC(=O)[CH-]NCCO | 40.2 |
| CN(CS)C(=O)[CH]S | CN(CS)C(=O)[CH-]S | 40.5 |
| CC(=O)CNCC[O] | CC(=O)CNCC[O-] | 50.7 |
| NCC1CCCC1C[O] | NCC1CCCC1C[O-] | 52.7 |
| [CH2]C(=O)CNCCO | [CH2-]C(=O)CNCCO | 57.2 |
| CC(=O)C=C[CH]C(=O)O | CC(=O)C=C[CH-]C(=O)O | 60.9 |
| CN(CS)C(=O)C[S] | CN(CS)C(=O)C[S-] | 65.0 |
| CN(C[S])C(=O)CS | CN(C[S-])C(=O)CS | 66.8 |
| CC(=O)C=CCC([O])=O | CC(=O)C=CCC(=O)[O-] | 89.7 |